# Molecules in contact, calculated (gas phase, best geometry found, against the relaxed molecules far apart, from a machine-learned potential, ±0.1 kcal/mol)

pair                                             energy gained on contact (kcal/mol)  closest contact
cyclopentane, C1CCCC1 with fluorine, FF          1.1                                  H···F 2.87 Å
acetylene, C#C with chlorine, ClCl               2.2                                  C···Cl 3.16 Å
CCC/C=N/O with bromomethane, CBr                 3.6                                  O···H 2.46 Å
C=C[C@@H](F)CS with chlorobenzene, Clc1ccccc1    3.6                                  H···H 2.74 Å
CBO with furan, c1ccoc1                          3.9                                  H···C 2.41 Å
C=CC[P@@H]C with benzonitrile, N#Cc1ccccc1       4.5                                  H···H 2.64 Å
N[C@@H]1CO1 with furan, c1ccoc1                  5.2                                  H···O 2.25 Å
CC(=O)CCS with formaldehyde, C=O                 5.3                                  O···H 2.35 Å
[C-]#[N+]COC with ethylene oxide, C1CO1          5.5                                  H···O 2.44 Å
C[C@@H](CO)CCl with acetonitrile, CC#N           5.8                                  H···N 2.01 Å
acetic acid, CC(=O)O with chloroform, ClC(Cl)Cl  6.3                                  O···H 2.13 Å
CC(=O)/N=C/O with uracil, O=c1cc[nH]c(=O)[nH]1   17.5                                 H···O 1.69 Å